Reaction enthalpies from bond strengths (calculated, isolated molecules, 298.15 K, bond dissociation enthalpies in kJ/mol, from a machine-learned potential, ±2 kJ/mol)

NC(=O)CC1CO1 + ClCl → O=C(Cl)CC1CO1 + NCl: ΔH 55.3 kJ/mol
  broken: C-N in NC(=O)CC1CO1 422.3, Cl-Cl in ClCl 242.0
  formed: C-Cl in O=C(Cl)CC1CO1 352.6, N-Cl in NCl 256.4

NC(=O)C[N+](=O)[O-] + CCl → CNC(=O)C[N+](=O)[O-] + Cl: ΔH -10.4 kJ/mol
  broken: N-H in NC(=O)C[N+](=O)[O-] 481.5, C-Cl in CCl 349.7
  formed: N-C in CNC(=O)C[N+](=O)[O-] 410.5, H-Cl in Cl 431.1

NC(=O)Cc1cccs1 + S → NS + O=CCc1cccs1: ΔH 146.4 kJ/mol
  broken: N-C in NC(=O)Cc1cccs1 419.3, S-H in S 380.5
  formed: N-S in NS 278.6, C-H in O=CCc1cccs1 374.8